Calculated reaction thermochemistry (isolated molecules, 298.15 K, ±3 kJ/mol)

reaction	reaction enthalpy (kJ/mol)
C#CC1CCC(C)CC1C + ClCl (chlorine) = C#CC1CCC(C)(Cl)CC1C + Cl (hydrogen chloride)	-141.2
C#CC1CCC(C)CC1C + [H][H] (hydrogen) = C=CC1CCC(C)CC1C	-166.2
C#CC1CCC(C)CC1C + ClCl (chlorine) = C#CC1(Cl)CCC(C)CC1C + Cl (hydrogen chloride)	-122.6
C#CC1CCC(C)CC1C + C (methane) = C#C (acetylene) + CC1CCC(C)C(C)C1	32.5
C#CC1CCC(Cc2ccccc2)C(C#C)C1 + O[N+](=O)[O-] (nitric acid) = C#CC1CCC(Cc2ccccc2[N+](=O)[O-])C(C#C)C1 + O (water)	-120.0
C#CC1CCC(Cc2ccccc2)C(C#C)C1 + ClCl (chlorine) = C#CC1CC(Cl)C(Cc2ccccc2)C(C#C)C1 + Cl (hydrogen chloride)	-131.0
C#CC1CCC(Cc2ccccc2)C(C#C)C1 + ClCl (chlorine) = C#CC1CCC(Cc2ccccc2Cl)C(C#C)C1 + Cl (hydrogen chloride)	-115.1
C#CC1CCC(Cc2ccccc2)C(C#C)C1 + C (methane) = C#CC1CCC(C)C(C#C)C1 + Cc1ccccc1 (toluene)	17.0
C#CC1CCC(Cc2ccccc2)C(C#C)C1 + O[N+](=O)[O-] (nitric acid) = C#CC1CCC(Cc2cccc([N+](=O)[O-])c2)C(C#C)C1 + O (water)	-129.8
C#CC1CCC(Cc2ccccc2)C(C#C)C1 + ClCl (chlorine) = C#CC1CCC(Cl)(Cc2ccccc2)C(C#C)C1 + Cl (hydrogen chloride)	-134.1
C#CC1CCC(Cc2ccccc2)C(C#C)C1 + [H][H] (hydrogen) = C#CC1CC(C=C)CCC1Cc1ccccc1	-167.9
C#CC1CCC(Cc2ccccc2)C(C#C)C1 + C (methane) = C#C (acetylene) + C#CC1CC(C)CCC1Cc1ccccc1	27.7
C#CC1CCC(Cl)CC1Cl + [H][H] (hydrogen) = C=CC1CCC(Cl)CC1Cl	-169.2
C#CC1CCC(Cl)CC1Cl + ClCl (chlorine) = C#CC1C(Cl)CC(Cl)CC1Cl + Cl (hydrogen chloride)	-120.6
C#CC1CCC(Cl)CC1Cl + O (water) = C#CC1CCC(O)CC1Cl + Cl (hydrogen chloride)	25.3
C#CC1CCC(Cl)CC1Cl = C#CC1CC=CCC1Cl + Cl (hydrogen chloride)	68.6
C#CC1CCC(Cl)CC1Cl + C (methane) = C#C (acetylene) + CC1CCC(Cl)CC1Cl	24.0
C#CC1CCC(Cl)CC1Cl + ClCl (chlorine) = C#CC1CCC(Cl)C(Cl)C1Cl + Cl (hydrogen chloride)	-113.0
C#CC1CCC(Cl)CC1Cl = C#CC1=CCC(Cl)CC1 + Cl (hydrogen chloride)	50.2
C#CC1CCC(Cl)CC1Cl + O (water) = C#CC1CCC(Cl)CC1O + Cl (hydrogen chloride)	14.1
C#CC1CCC(N(C)C)CC1OC(C)=O + ClCl (chlorine) = C#CC1CCC(Cl)(N(C)C)CC1OC(C)=O + Cl (hydrogen chloride)	-159.7
C#CC1CCC(N(C)C)CC1OC(C)=O + O (water) = C#CC1CCC(N(C)C)CC1O + CC(=O)O (acetic acid)	2.5
C#CC1CCC(N(C)C)CC1OC(C)=O + [H][H] (hydrogen) = C=CC1CCC(N(C)C)CC1OC(C)=O	-169.1
C#CC1CCC(N(C)C)CC1OC(C)=O + C (methane) = C#C (acetylene) + CC(=O)OC1CC(N(C)C)CCC1C	21.5
C#CC1CCC(N(C)C)CC1OC(C)=O + C (methane) = C#CC1CCC(N(C)C)CC1OC=O + CC (ethane)	43.3
C#CC1CCC(N(C)C)CC1OC(C)=O + ClCl (chlorine) = C#CC1(Cl)CCC(N(C)C)CC1OC(C)=O + Cl (hydrogen chloride)	-122.0
C#CC1CCC(S(C)(=O)=O)C(O)C1 = C#CC1CC=C(S(C)(=O)=O)CC1 + O (water)	49.9
C#CC1CCC(S(C)(=O)=O)C(O)C1 + ClCl (chlorine) = C#CC1CC(O)C(S(C)(=O)=O)C(Cl)C1 + Cl (hydrogen chloride)	-115.6
C#CC1CCC(S(C)(=O)=O)C(O)C1 = C#CC1C=CC(S(C)(=O)=O)CC1 + O (water)	54.4
C#CC1CCC(S(C)(=O)=O)C(O)C1 + ClCl (chlorine) = C#CC1CCC(Cl)(S(C)(=O)=O)C(O)C1 + Cl (hydrogen chloride)	-114.0
C#CC1CCC(S(C)(=O)=O)C(O)C1 + [H][H] (hydrogen) = C=CC1CCC(S(C)(=O)=O)C(O)C1	-167.7
C#CC1CCC(S(C)(=O)=O)C(O)C1 = C#CC1CCC(S(C)(=O)=O)C(=O)C1 + [H][H] (hydrogen)	75.8
C#CC1CCC(S(C)(=O)=O)C(O)C1 + C (methane) = C#C (acetylene) + CC1CCC(S(C)(=O)=O)C(O)C1	26.7
C#CC1CCC(c2ccccc2)C(C(=O)O)C1 + O[N+](=O)[O-] (nitric acid) = C#CC1CCC(c2ccc([N+](=O)[O-])cc2)C(C(=O)O)C1 + O (water)	-128.2
C#CC1CCC(c2ccccc2)C(C(=O)O)C1 + ClCl (chlorine) = C#CC1(Cl)CCC(c2ccccc2)C(C(=O)O)C1 + Cl (hydrogen chloride)	-119.6
C#CC1CCC(c2ccccc2)C(C(=O)O)C1 + ClCl (chlorine) = C#CC1CCC(c2ccc(Cl)cc2)C(C(=O)O)C1 + Cl (hydrogen chloride)	-123.8
C#CC1CCC(c2ccccc2)C(C(=O)O)C1 + [H][H] (hydrogen) = C=CC1CCC(c2ccccc2)C(C(=O)O)C1	-168.1
C#CC1CCC(c2ccccc2)C(C(=O)O)C1 + ClCl (chlorine) = C#CC1CCC(c2cccc(Cl)c2)C(C(=O)O)C1 + Cl (hydrogen chloride)	-123.0
C#CC1CCC(c2ccccc2)C(C(=O)O)C1 + ClCl (chlorine) = C#CC1CCC(c2ccccc2)C(Cl)(C(=O)O)C1 + Cl (hydrogen chloride)	-106.4
C#CC1CCC(c2ccccc2)C(C(=O)O)C1 + CO (methanol) = C#CC1CCC(c2ccccc2)C(C(=O)OC)C1 + O (water)	-22.8
C#CC1CCC(c2ccccc2)C(C(=O)O)C1 + CN (methylamine) = C#CC1CCC(c2ccccc2)C(C(=O)NC)C1 + O (water)	-32.7
C=CC1CC(C)CCC1C(C)=O + C (methane) = C=CC1CC(C)CCC1C=O + CC (ethane)	42.9
C=CC1CC(C)CCC1C(C)=O + Br (hydrogen bromide) = CC(=O)C1CCC(C)CC1C(C)Br	-75.9
C=CC1CC(C)CCC1C(C)=O + ClCl (chlorine) = C=CC1CC(C)(Cl)CCC1C(C)=O + Cl (hydrogen chloride)	-139.3
C=CC1CC(C)CCC1C(C)=O + NO (hydroxylamine) = C=CC1CC(C)CCC1C(C)=NO + O (water)	-41.3
C=CC1CC(C)CCC1C(C)=O + O (water) = CC(=O)C1CCC(C)CC1CCO	-30.8
C=CC1CC(C)CCC1C(C)=O + [H][H] (hydrogen) = C=CC1CC(C)CCC1C(C)O	-53.3
C=CC1CC(C)CCC1C(C)=O + C (methane) = C=CC1CC(C)CCC1C + CC=O (acetaldehyde)	38.1
C=CC1CC(C)CCC1C(C)=O + O (water) = C=CC1CC(C)CCC1C(C)(O)O	-11.6
C=CC1CC(N(C)C)CCC1C(C)=O + O (water) = C=CC1CC(N(C)C)CCC1C(C)(O)O	-9.5
C=CC1CC(N(C)C)CCC1C(C)=O + BrBr (bromine) = CC(=O)C1CCC(N(C)C)CC1C(Br)CBr	-127.3
C=CC1CC(N(C)C)CCC1C(C)=O + CN (methylamine) = C=CC1CC(N(C)C)CCC1C(C)=NC + O (water)	0.1
C=CC1CC(N(C)C)CCC1C(C)=O + Br (hydrogen bromide) = CC(=O)C1CCC(N(C)C)CC1C(C)Br	-83.1
C=CC1CC(N(C)C)CCC1C(C)=O + [H][H] (hydrogen) = C=CC1CC(N(C)C)CCC1C(C)O	-47.4
C=CC1CC(N(C)C)CCC1C(C)=O + NO (hydroxylamine) = C=CC1CC(N(C)C)CCC1C(C)=NO + O (water)	-41.1
C=CC1CC(N(C)C)CCC1C(C)=O + Br (hydrogen bromide) = CC(=O)C1CCC(N(C)C)CC1CCBr	-67.9
C=CC1CC(N(C)C)CCC1C(C)=O + O (water) = CC(=O)C1CCC(N(C)C)CC1C(C)O	-42.2
C=CC1CCC(Br)C(C=O)C1 + C (methane) = C=CC1CCC(Br)C(C)C1 + C=O (formaldehyde)	38.0
C=CC1CCC(Br)C(C=O)C1 = C=CC1CCC=C(C=O)C1 + Br (hydrogen bromide)	48.3
C=CC1CCC(Br)C(C=O)C1 + BrBr (bromine) = O=CC1CC(C(Br)CBr)CCC1Br	-122.8
C=CC1CCC(Br)C(C=O)C1 + CN (methylamine) = C=CC1CCC(Br)C(C=NC)C1 + O (water)	-21.4
C=CC1CCC(Br)C(C=O)C1 + NO (hydroxylamine) = C=CC1CCC(Br)C(C=NO)C1 + O (water)	-54.8
C=CC1CCC(Br)C(C=O)C1 + [H][H] (hydrogen) = CCC1CCC(Br)C(C=O)C1	-124.8
C=CC1CCC(Br)C(C=O)C1 + C=CC=C (1,3-butadiene) = O=CC1CC(C2CC=CCC2)CCC1Br	-160.5
C=CC1CCC(Br)C(C=O)C1 + O (water) = C=CC1CCC(Br)C(C(O)O)C1	-32.1
C=CC1CCC(C(=O)O)C(C(=O)O)C1 + Br (hydrogen bromide) = CC(Br)C1CCC(C(=O)O)C(C(=O)O)C1	-76.3
C=CC1CCC(C(=O)O)C(C(=O)O)C1 = C=CC1CCC(C(=O)O)CC1 + O=C=O (carbon dioxide)	-22.0
C=CC1CCC(C(=O)O)C(C(=O)O)C1 + C=CC=C (1,3-butadiene) = O=C(O)C1CCC(C2CC=CCC2)CC1C(=O)O	-161.6
C=CC1CCC(C(=O)O)C(C(=O)O)C1 + CO (methanol) = C=CC1CCC(C(=O)O)C(C(=O)OC)C1 + O (water)	-17.6
C=CC1CCC(C(=O)O)C(C(=O)O)C1 + CN (methylamine) = C=CC1CCC(C(=O)O)C(C(=O)NC)C1 + O (water)	-33.3
C=CC1CCC(C(=O)O)C(C(=O)O)C1 + Cl (hydrogen chloride) = O=C(O)C1CCC(CCCl)CC1C(=O)O	-56.5
C=CC1CCC(C(=O)O)C(C(=O)O)C1 + O (water) = CC(O)C1CCC(C(=O)O)C(C(=O)O)C1	-35.7
C=CC1CCC(C(=O)O)C(C(=O)O)C1 + BrBr (bromine) = O=C(O)C1CCC(C(Br)CBr)CC1C(=O)O	-115.2
C=CC1CCC(C(C)(C)C)C(C)C1 + C (methane) = C=CC1CCC(C(C)C)C(C)C1 + CC (ethane)	8.3
C=CC1CCC(C(C)(C)C)C(C)C1 + Cl (hydrogen chloride) = CC1CC(CCCl)CCC1C(C)(C)C	-62.5
C=CC1CCC(C(C)(C)C)C(C)C1 + Cl (hydrogen chloride) = CC(Cl)C1CCC(C(C)(C)C)C(C)C1	-72.6
C=CC1CCC(C(C)(C)C)C(C)C1 + BrBr (bromine) = CC1CC(C(Br)CBr)CCC1C(C)(C)C	-126.5
C=CC1CCC(C(C)(C)C)C(C)C1 + O (water) = CC(O)C1CCC(C(C)(C)C)C(C)C1	-48.2
C=CC1CCC(C(C)(C)C)C(C)C1 + [H][H] (hydrogen) = CCC1CCC(C(C)(C)C)C(C)C1	-124.3
C=CC1CCC(C(C)(C)C)C(C)C1 + ClCl (chlorine) = C=CC1CCC(C(C)(C)CCl)C(C)C1 + Cl (hydrogen chloride)	-119.3
C=CC1CCC(C(C)(C)C)C(C)C1 + C=CC=C (1,3-butadiene) = CC1CC(C2CC=CCC2)CCC1C(C)(C)C	-159.4
C=CC1CCC(C(N)=O)C(Br)C1 + Br (hydrogen bromide) = CC(Br)C1CCC(C(N)=O)C(Br)C1	-80.1
C=CC1CCC(C(N)=O)C(Br)C1 + Cl (hydrogen chloride) = C=CC1CCC(C(N)=O)C(Cl)C1 + Br (hydrogen bromide)	8.2
C=CC1CCC(C(N)=O)C(Br)C1 + C (methane) = C=C (ethylene) + CC1CCC(C(N)=O)C(Br)C1	19.0
C=CC1CCC(C(N)=O)C(Br)C1 = C=CC1CC=C(C(N)=O)CC1 + Br (hydrogen bromide)	68.5
C=CC1CCC(C(N)=O)C(Br)C1 + C=CC=C (1,3-butadiene) = NC(=O)C1CCC(C2CC=CCC2)CC1Br	-160.9
C=CC1CCC(C(N)=O)C(Br)C1 + ClCl (chlorine) = C=CC1(Cl)CCC(C(N)=O)C(Br)C1 + Cl (hydrogen chloride)	-129.3
C=CC1CCC(C(N)=O)C(Br)C1 + O (water) = NC(=O)C1CCC(CCO)CC1Br	-31.4
C=CC1CCC(C(N)=O)C(Br)C1 + [H][H] (hydrogen) = CCC1CCC(C(N)=O)C(Br)C1	-120.3